Vibrations, calculated (gas phase, harmonic):

O=S(=O)(N[C@H]1CCC[C@H]2CN[C@H]21)C1CCC1, C11H20N2O2S:

Frequencies (harmonic, cm-1): 11, 33, 59, 76, 120, 124, 154, 163, 232, 257, 270, 299, 321, 329, 366, 394, 440, 464, 515, 539, 575, 601, 628, 669, 708, 743, 786, 802, 818, 861, 883, 907, 922, 930, 940, 943, 955, 965, 980, 1004, 1024, 1035, 1050, 1058, 1070, 1105, 1111, 1128, 1141, 1153, 1173, 1176, 1205, 1208, 1220, 1244, 1246, 1249, 1266, 1273, 1274, 1283, 1294, 1309, 1320, 1334, 1350, 1359, 1369, 1379, 1380, 1388, 1398, 1411, 1456, 1481, 1488, 1491, 1496, 1503, 1516, 1522, 3017, 3029, 3033, 3034, 3036, 3072, 3075, 3076, 3077, 3083, 3084, 3089, 3092, 3102, 3106, 3131, 3144, 3154, 3513, 3534
Zero-point energy: 197.6 kcal/mol
Entropy at 298.15 K (vibrations below 60 cm^-1 counted as 60): 516.5 J/(mol K)
Rotational constants (GHz): 1.052, 0.282, 0.244

O=S(=O)(N[C@H]1CCC[C@H]2CN[C@@H]21)C1CCC1, C11H20N2O2S:

Frequencies (harmonic, cm-1): 36, 54, 76, 118, 120, 152, 192, 214, 223, 228, 252, 282, 340, 345, 389, 406, 452, 470, 505, 518, 537, 572, 646, 664, 685, 715, 762, 818, 839, 851, 861, 885, 904, 934, 939, 947, 976, 979, 987, 1002, 1035, 1042, 1047, 1073, 1079, 1091, 1096, 1142, 1150, 1157, 1185, 1189, 1202, 1208, 1226, 1234, 1241, 1264, 1270, 1275, 1282, 1288, 1293, 1317, 1326, 1327, 1342, 1350, 1360, 1376, 1378, 1390, 1420, 1432, 1461, 1476, 1482, 1493, 1495, 1507, 1509, 1522, 2985, 2997, 3018, 3028, 3030, 3031, 3039, 3067, 3076, 3080, 3084, 3088, 3092, 3096, 3112, 3121, 3136, 3154, 3528, 3565
Zero-point energy: 197.6 kcal/mol
Entropy at 298.15 K (vibrations below 60 cm^-1 counted as 60): 506.5 J/(mol K)
Rotational constants (GHz): 0.938, 0.310, 0.288

O=S(=O)(N[C@H]1CCC[C@@H]2CN[C@H]21)C1CCC1, C11H20N2O2S:

Frequencies (harmonic, cm-1): 26, 30, 75, 94, 108, 150, 171, 187, 209, 232, 278, 297, 339, 345, 372, 403, 415, 454, 467, 500, 562, 573, 615, 638, 687, 746, 784, 790, 824, 831, 861, 882, 923, 936, 940, 956, 959, 968, 975, 996, 1032, 1038, 1045, 1055, 1066, 1085, 1116, 1126, 1144, 1159, 1168, 1192, 1202, 1209, 1213, 1245, 1248, 1252, 1267, 1268, 1275, 1282, 1295, 1303, 1326, 1334, 1340, 1357, 1368, 1374, 1378, 1386, 1416, 1435, 1472, 1475, 1484, 1488, 1497, 1507, 1510, 1520, 2962, 3017, 3018, 3031, 3038, 3042, 3074, 3080, 3082, 3083, 3088, 3092, 3096, 3099, 3114, 3132, 3148, 3154, 3505, 3609
Zero-point energy: 197.3 kcal/mol
Entropy at 298.15 K (vibrations below 60 cm^-1 counted as 60): 512.5 J/(mol K)
Rotational constants (GHz): 0.729, 0.386, 0.295